Bonds broken and formed (calculated, isolated molecules, 298.15 K, bond dissociation enthalpies in kJ/mol, ±2 kJ/mol):

COc1c(C#N)cnn1C#N + water (O) -> N#CO + COc1[nH]ncc1C#N
Broken: C-N in COc1c(C#N)cnn1C#N 415.0, O-H in water (O) 496.4
Formed: C-O in N#CO 491.9, N-H in COc1[nH]ncc1C#N 411.5
ΔH = 911.4 - 903.4 = 8.0 kJ/mol